## Bond lengths and angles, computed (isolated molecules, atoms numbered as in the SMILES, hydrogens last)

### CCC(=O)/C=C(\O)[Si](C)(C)C

bond: length (Å)
C1-C2: 1.517
C2-C3: 1.510
C3=O4: 1.236
C3-C5: 1.451
C5=C6: 1.362
C6-O7: 1.342
C6-Si8: 1.893
Si8-C9: 1.862
Si8-C10: 1.864
Si8-C11: 1.862
C1-H12: 1.088
C1-H13: 1.088
C1-H14: 1.088
C2-H15: 1.093
C2-H16: 1.093
C5-H17: 1.080
O7-H18: 0.988
C9-H19: 1.090
C9-H20: 1.091
C9-H21: 1.090
C10-H22: 1.091
C10-H23: 1.091
C10-H24: 1.090
C11-H25: 1.090
C11-H26: 1.090
C11-H27: 1.091

angle: value (degrees)
C1-C2-C3: 113.5
C2-C3-O4: 120.6
C2-C3-C5: 117.8
O4-C3-C5: 121.6
C3-C5-C6: 121.9
C5-C6-O7: 121.6
C5-C6-Si8: 125.0
O7-C6-Si8: 113.4
C6-Si8-C9: 107.2
C6-Si8-C10: 108.6
C6-Si8-C11: 107.3
C9-Si8-C10: 111.4
C9-Si8-C11: 110.8
C10-Si8-C11: 111.4

### CC/C(O)=C/C(=O)CC(C)(C)C

bond: length (Å)
C1-C2: 1.528
C2-C3: 1.492
C3-O4: 1.324
C3=C5: 1.364
C5-C6: 1.443
C6=O7: 1.243
C6-C8: 1.507
C8-C9: 1.545
C9-C10: 1.527
C9-C11: 1.526
C9-C12: 1.527
C1-H13: 1.089
C1-H14: 1.088
C1-H15: 1.087
C2-H16: 1.091
C2-H17: 1.088
O4-H18: 0.997
C5-H19: 1.078
C8-H20: 1.091
C8-H21: 1.092
C10-H22: 1.091
C10-H23: 1.091
C10-H24: 1.091
C11-H25: 1.089
C11-H26: 1.090
C11-H27: 1.091
C12-H28: 1.090
C12-H29: 1.091
C12-H30: 1.092

angle: value (degrees)
C1-C2-C3: 111.5
C2-C3-O4: 113.8
C2-C3-C5: 124.1
O4-C3-C5: 122.1
C3-C5-C6: 120.7
C5-C6-O7: 121.4
C5-C6-C8: 119.3
O7-C6-C8: 119.4
C6-C8-C9: 114.1
C8-C9-C10: 107.3
C8-C9-C11: 110.8
C8-C9-C12: 110.7
C10-C9-C11: 109.2
C10-C9-C12: 109.1

### CC/C(O)=C\C(=O)CC(C)(C)C

bond: length (Å)
C1-C2: 1.529
C2-C3: 1.491
C3-O4: 1.355
C3=C5: 1.350
C5-C6: 1.466
C6=O7: 1.223
C6-C8: 1.515
C8-C9: 1.544
C9-C10: 1.528
C9-C11: 1.527
C9-C12: 1.526
C1-H13: 1.089
C1-H14: 1.088
C1-H15: 1.088
C2-H16: 1.090
C2-H17: 1.086
O4-H18: 0.962
C5-H19: 1.084
C8-H20: 1.091
C8-H21: 1.092
C10-H22: 1.090
C10-H23: 1.091
C10-H24: 1.092
C11-H25: 1.091
C11-H26: 1.091
C11-H27: 1.091
C12-H28: 1.091
C12-H29: 1.090
C12-H30: 1.088

angle: value (degrees)
C1-C2-C3: 111.0
C2-C3-O4: 111.2
C2-C3-C5: 127.3
O4-C3-C5: 121.4
C3-C5-C6: 124.8
C5-C6-O7: 123.5
C5-C6-C8: 116.4
O7-C6-C8: 120.0
C6-C8-C9: 113.8
C8-C9-C10: 110.7
C8-C9-C11: 107.5
C8-C9-C12: 110.7
C10-C9-C11: 109.1
C10-C9-C12: 109.5

### CC/C(O)=C\C(=O)CC(C)=O

bond: length (Å)
C1-C2: 1.530
C2-C3: 1.490
C3-O4: 1.351
C3=C5: 1.351
C5-C6: 1.459
C6=O7: 1.220
C6-C8: 1.527
C8-C9: 1.519
C9-C10: 1.503
C9=O11: 1.211
C1-H12: 1.088
C1-H13: 1.088
C1-H14: 1.089
C2-H15: 1.090
C2-H16: 1.086
O4-H17: 0.962
C5-H18: 1.084
C8-H19: 1.088
C8-H20: 1.087
C10-H21: 1.090
C10-H22: 1.085
C10-H23: 1.091

angle: value (degrees)
C1-C2-C3: 110.8
C2-C3-O4: 111.4
C2-C3-C5: 127.2
O4-C3-C5: 121.4
C3-C5-C6: 124.5
C5-C6-O7: 125.3
C5-C6-C8: 114.6
O7-C6-C8: 120.0
C6-C8-C9: 108.2
C8-C9-C10: 116.0
C8-C9-O11: 121.1
C10-C9-O11: 122.9

### CC/C(O)=C\C(=O)CCC#N

bond: length (Å)
C1-C2: 1.530
C2-C3: 1.490
C3-O4: 1.351
C3=C5: 1.352
C5-C6: 1.459
C6=O7: 1.220
C6-C8: 1.522
C8-C9: 1.524
C9-C10: 1.463
C10#N11: 1.156
C1-H12: 1.088
C1-H13: 1.089
C1-H14: 1.088
C2-H15: 1.086
C2-H16: 1.089
O4-H17: 0.962
C5-H18: 1.084
C8-H19: 1.090
C8-H20: 1.093
C9-H21: 1.089
C9-H22: 1.088

angle: value (degrees)
C1-C2-C3: 110.9
C2-C3-O4: 111.4
C2-C3-C5: 127.1
O4-C3-C5: 121.5
C3-C5-C6: 124.6
C5-C6-O7: 124.9
C5-C6-C8: 115.1
O7-C6-C8: 120.0
C6-C8-C9: 112.1
C8-C9-C10: 111.5
C9-C10-N11: 178.0

### CC/C(O)=C\C(=O)CCC(C)=O

bond: length (Å)
C1-C2: 1.529
C2-C3: 1.491
C3-O4: 1.353
C3=C5: 1.350
C5-C6: 1.462
C6=O7: 1.222
C6-C8: 1.518
C8-C9: 1.514
C9-C10: 1.517
C10-C11: 1.502
C10=O12: 1.212
C1-H13: 1.088
C1-H14: 1.088
C1-H15: 1.089
C2-H16: 1.090
C2-H17: 1.086
O4-H18: 0.962
C5-H19: 1.085
C8-H20: 1.091
C8-H21: 1.092
C9-H22: 1.089
C9-H23: 1.093
C11-H24: 1.085
C11-H25: 1.090
C11-H26: 1.091

angle: value (degrees)
C1-C2-C3: 111.1
C2-C3-O4: 111.3
C2-C3-C5: 127.2
O4-C3-C5: 121.5
C3-C5-C6: 124.7
C5-C6-O7: 124.3
C5-C6-C8: 115.4
O7-C6-C8: 120.3
C6-C8-C9: 111.0
C8-C9-C10: 111.4
C9-C10-C11: 116.6
C9-C10-O12: 121.0
C11-C10-O12: 122.3